Torsional profiles (computed, gas phase, the rest relaxed at each angle, atoms numbered as in the SMILES, hydrogens last, ±0.004 eV)

CC(=O)Nc1cc[nH]c(=O)c1:

C2-N4-C5-C6 angle (degrees)  torsional energy (eV)
0                            0.000
60                           0.103
120                          0.176
180                          0.041
240                          0.176
300                          0.103

Clc1ccc([C@@H]2CS2)cc1:

C4-C5-C6-C7 angle (degrees)  torsional energy (eV)
0                            0.055
60                           0.013
120                          0.067
180                          0.055
240                          0.011
300                          0.068

C=CC[C@@H]1CC=CC(=O)C1:

C2-C3-C4-C5 angle (degrees)  torsional energy (eV)
0                            0.214
60                           0.037
120                          0.222
180                          0.034
240                          0.150
300                          0.000